Acidities, computed (gas phase, 298.15 K, from a machine-learned potential, ±1.8 kJ/mol)

SCCBr

ion formed,atom,deprotonation enthalpy (kJ/mol)
[S-]CCBr,S,1432.8

SCCCCl

ion formed,atom,deprotonation enthalpy (kJ/mol)
[S-]CCCCl,S,1455.6

SCCc1ccccc1

ion formed,atom,deprotonation enthalpy (kJ/mol)
[S-]CCc1ccccc1,S,1472.3

[N-]=[N+]=NC(=O)CC[N+](=O)[O-]

ion formed,atom,deprotonation enthalpy (kJ/mol)
[N-]=[N+]=NC(=O)[CH-]C[N+](=O)[O-],C,1425.7
[N-]=[N+]=NC(=O)C[CH-][N+](=O)[O-],C,1448.3